**Proton affinities (computed, isolated molecules, 298.15 K, machine-learned potential, ±0.6 kcal/mol)**

**CSc1ccc(NO)c(C(=O)c2ncnn2CN)c1Br**

| ion formed | atom | proton affinity (kcal/mol) |
| --- | --- | --- |
| CSc1ccc(NO)c(C(=O)c2[nH+]cnn2CN)c1Br | N | 224.5 |
| CSc1ccc([NH2+]O)c(C(=O)c2ncnn2CN)c1Br | N | 217.8 |
| CSc1ccc(NO)c(C(=O)c2nc[nH+]n2CN)c1Br | N | 216.8 |
| CSc1ccc(NO)c(C(=O)c2ncnn2C[NH3+])c1Br | N | 215.5 |
| C[SH+]c1ccc(NO)c(C(=O)c2ncnn2CN)c1Br | S | 204.1 |

**CSc1ccc(SCC(C)(CNO)CNC(=O)c2nc[nH]n2)nc1**

| ion formed | atom | proton affinity (kcal/mol) |
| --- | --- | --- |
| CSc1ccc(SCC(C)(CNO)CNC(=O)c2nc[nH]n2)[nH+]c1 | N | 241.3 |
| CSc1ccc(SCC(C)(CNC(=O)c2nc[nH]n2)C[NH2+]O)nc1 | N | 240.3 |
| CSc1ccc(SCC(C)(CNO)CNC(=[OH+])c2nc[nH]n2)nc1 | O | 233.0 |
| CSc1ccc(SCC(C)(CNO)CNC(=O)c2n[nH]c[nH+]2)nc1 | N | 227.5 |
| C[SH+]c1ccc(SCC(C)(CNO)CNC(=O)c2nc[nH]n2)nc1 | S | 203.4 |

**CSc1cccc(C#Cc2c(N)ccc(S(N)(=O)=O)c2O)c1**

| ion formed | atom | proton affinity (kcal/mol) |
| --- | --- | --- |
| CSc1cccc(C#Cc2c([NH3+])ccc(S(N)(=O)=O)c2O)c1 | N | 210.2 |
| CSc1cccc(C#Cc2c(N)ccc(S(N)(=O)=[OH+])c2O)c1 | O | 207.5 |
| C[SH+]c1cccc(C#Cc2c(N)ccc(S(N)(=O)=O)c2O)c1 | S | 203.4 |

**CSc1cccc(N(C)Cc2cc(C(C)C)ccn2)c1**

| ion formed | atom | proton affinity (kcal/mol) |
| --- | --- | --- |
| CSc1cccc(N(C)Cc2cc(C(C)C)cc[nH+]2)c1 | N | 236.9 |
| CSc1cccc([NH+](C)Cc2cc(C(C)C)ccn2)c1 | N | 236.8 |
| C[SH+]c1cccc(N(C)Cc2cc(C(C)C)ccn2)c1 | S | 209.6 |

**CSc1cccc(S(=O)(=O)NC2CCN(C(N)=O)C2)n1**

| ion formed | atom | proton affinity (kcal/mol) |
| --- | --- | --- |
| CSc1cccc(S(=O)(=O)NC2CCN(C(N)=O)C2)[nH+]1 | N | 232.4 |
| CSc1cccc(S(=O)(=O)NC2CCN(C(N)=[OH+])C2)n1 | O | 230.4 |

**CSc1cccc2cc(CN)ccc12**

| ion formed | atom | proton affinity (kcal/mol) |
| --- | --- | --- |
| CSc1cccc2cc(C[NH3+])ccc12 | N | 223.4 |
| C[SH+]c1cccc2cc(CN)ccc12 | S | 205.4 |

**CSc1ccccc1C(CN)CO**

| ion formed | atom | proton affinity (kcal/mol) |
| --- | --- | --- |
| CSc1ccccc1C(C[NH3+])CO | N | 236.6 |
| C[SH+]c1ccccc1C(CN)CO | S | 211.9 |

**CSc1ccnnn1**

| ion formed | atom | proton affinity (kcal/mol) |
| --- | --- | --- |
| CSc1cc[nH+]nn1 | N | 215.8 |
| CSc1ccn[nH+]n1 | N | 215.5 |
| CSc1ccnn[nH+]1 | N | 211.7 |
| C[SH+]c1ccnnn1 | S | 182.1 |

**CSc1ccns1**

| ion formed | atom | proton affinity (kcal/mol) |
| --- | --- | --- |
| CSc1cc[nH+]s1 | N | 216.3 |
| C[SH+]c1ccns1 | S | 188.7 |

**CSc1cn[nH]c1NN**

| ion formed | atom | proton affinity (kcal/mol) |
| --- | --- | --- |
| CSc1c[nH+][nH]c1NN | N | 226.4 |
| CSc1cn[nH]c1N[NH3+] | N | 207.2 |
| C[SH+]c1cn[nH]c1NN | S | 205.3 |
| CSc1cn[nH]c1[NH2+]N | N | 202.9 |

**CSc1cn[nH]n1**

| ion formed | atom | proton affinity (kcal/mol) |
| --- | --- | --- |
| CSc1cn[nH][nH+]1 | N | 203.2 |
| CSc1c[nH+][nH]n1 | N | 200.9 |
| C[SH+]c1cn[nH]n1 | S | 192.3 |

**CSc1cnc(Br)c(Oc2[nH]ccc2B(O)O)c1C(F)(F)F**

| ion formed | atom | proton affinity (kcal/mol) |
| --- | --- | --- |
| CSc1c[nH+]c(Br)c(Oc2[nH]ccc2B(O)O)c1C(F)(F)F | N | 217.1 |
| C[SH+]c1cnc(Br)c(Oc2[nH]ccc2B(O)O)c1C(F)(F)F | S | 197.5 |
| CSc1cnc(Br)c(Oc2[nH]ccc2B(O)[OH2+])c1C(F)(F)F | O | 194.9 |
| CSc1cnc(Br)c([OH+]c2[nH]ccc2B(O)O)c1C(F)(F)F | O | 183.7 |